# Calculated vibrations (isolated molecules, harmonic)

## CO[C@@H]1[C@H](C#CC#Cc2nnno2)C[C@@H](C)N1C(=O)CCCO, C15H18N4O4

Vibrational wavenumbers, cm⁻¹: 6, 17, 23, 34, 53, 62, 73, 93, 103, 122, 145, 148, 168, 169, 199, 207, 218, 243, 258, 284, 298, 311, 326, 344, 371, 401, 431, 440, 451, 467, 479, 510, 514, 516, 552, 587, 648, 682, 684, 720, 722, 746, 814, 828, 850, 893, 910, 918, 949, 949, 962, 970, 980, 1032, 1041, 1046, 1065, 1082, 1103, 1122, 1123, 1136, 1155, 1185, 1191, 1201, 1220, 1230, 1236, 1244, 1300, 1302, 1311, 1316, 1333, 1352, 1361, 1382, 1384, 1387, 1397, 1412, 1420, 1422, 1446, 1459, 1476, 1480, 1484, 1492, 1502, 1506, 1515, 1521, 1525, 1571, 1703, 2234, 2324, 3019, 3029, 3036, 3038, 3045, 3054, 3075, 3078, 3087, 3090, 3101, 3109, 3113, 3121, 3139, 3146, 3153, 3784
Zero-point energy: 854 kJ/mol
Entropy at 298.15 K (vibrations below 60 cm^-1 counted as 60): 669.9 J/(mol K)
Rotational constants (GHz): 0.609, 0.080, 0.074

## CO[C@@H]1[C@@H]2[C@@H](CC[C@@H]2C#N)C[C@H]1C(=O)NCN, C12H19N3O2

Vibrational wavenumbers, cm⁻¹: 30, 39, 55, 77, 95, 110, 129, 153, 168, 210, 225, 241, 251, 273, 330, 342, 367, 377, 392, 452, 471, 502, 531, 540, 560, 596, 605, 700, 706, 771, 829, 842, 868, 884, 915, 933, 947, 977, 991, 998, 1002, 1032, 1041, 1067, 1079, 1110, 1117, 1138, 1139, 1156, 1174, 1181, 1197, 1217, 1229, 1246, 1256, 1264, 1279, 1290, 1302, 1309, 1322, 1333, 1339, 1358, 1369, 1373, 1398, 1401, 1405, 1414, 1486, 1492, 1494, 1502, 1503, 1512, 1512, 1564, 1670, 1730, 2288, 2984, 3018, 3033, 3044, 3051, 3054, 3064, 3071, 3078, 3085, 3087, 3104, 3122, 3125, 3131, 3145, 3510, 3596, 3598
Zero-point energy: 817 kJ/mol
Entropy at 298.15 K (vibrations below 60 cm^-1 counted as 60): 545.8 J/(mol K)
Rotational constants (GHz): 0.746, 0.310, 0.258